**Computed electron affinities of radicals (gas phase, 298.15 K, from a machine-learned potential, ±1.9 kJ/mol)**

{"radical": "COC1=N[N]CC1", "anion": "COC1=N[N-]CC1", "electron_affinity_kj_per_mol": 69.2}
{"radical": "C#C[C](N)C(=O)OCC", "anion": "C#C[C-](N)C(=O)OCC", "electron_affinity_kj_per_mol": 133.6}
{"radical": "CC(C)CC(=O)NC[NH]", "anion": "CC(C)CC(=O)NC[NH-]", "electron_affinity_kj_per_mol": 141.2}
{"radical": "C#CC([NH])C(=O)OCC", "anion": "C#CC([NH-])C(=O)OCC", "electron_affinity_kj_per_mol": 149.1}
{"radical": "CC(C)[CH]C(=O)NCN", "anion": "CC(C)[CH-]C(=O)NCN", "electron_affinity_kj_per_mol": 154.2}
{"radical": "C#CCOC([CH2])=O", "anion": "C#CCOC([CH2-])=O", "electron_affinity_kj_per_mol": 185.2}
{"radical": "O=C1OC(S)C[C]1F", "anion": "O=C1OC(S)C[C-]1F", "electron_affinity_kj_per_mol": 191.5}
{"radical": "CSCCC[S]", "anion": "CSCCC[S-]", "electron_affinity_kj_per_mol": 206.0}
{"radical": "CC(=O)OC=C[S]", "anion": "CC(=O)OC=C[S-]", "electron_affinity_kj_per_mol": 217.0}
{"radical": "[CH2]C(=O)OC=CS", "anion": "[CH2-]C(=O)OC=CS", "electron_affinity_kj_per_mol": 223.8}
{"radical": "CC([O])CC[N+](=O)[O-]", "anion": "CC([O-])CC[N+](=O)[O-]", "electron_affinity_kj_per_mol": 246.3}
{"radical": "CC(C)CC(=O)[N]CN", "anion": "CC(C)CC(=O)[N-]CN", "electron_affinity_kj_per_mol": 276.9}
{"radical": "O=C1OC([S])CC1F", "anion": "O=C1OC([S-])CC1F", "electron_affinity_kj_per_mol": 296.2}
{"radical": "[C]#CCOC(C)=O", "anion": "[C-]#CCOC(C)=O", "electron_affinity_kj_per_mol": 319.2}
{"radical": "[C]#CC(N)C(=O)OCC", "anion": "[C-]#CC(N)C(=O)OCC", "electron_affinity_kj_per_mol": 319.3}
{"radical": "[C]#CC(=S)CSC", "anion": "[C-]#CC(=S)CSC", "electron_affinity_kj_per_mol": 363.8}